Bond dissociation enthalpies, calculated (gas phase, 298.15 K, from a machine-learned potential, ±0.02 eV)

COCCOP(OC)OC

{"bond": "C-H", "radicals_formed": "[CH2]OP(OC)OCCOC + [H]", "bond_dissociation_enthalpy_ev": 4.249}
{"bond": "C-H", "radicals_formed": "COC[CH]OP(OC)OC + [H]", "bond_dissociation_enthalpy_ev": 4.227}
{"bond": "C-H", "radicals_formed": "[CH2]OCCOP(OC)OC + [H]", "bond_dissociation_enthalpy_ev": 4.178}
{"bond": "O-P", "radicals_formed": "COCC[O] + CO[P]OC", "bond_dissociation_enthalpy_ev": 4.163}
{"bond": "O-P", "radicals_formed": "COCCO[P]OC + C[O]", "bond_dissociation_enthalpy_ev": 4.150}
{"bond": "C-H", "radicals_formed": "CO[CH]COP(OC)OC + [H]", "bond_dissociation_enthalpy_ev": 4.130}
{"bond": "C-O", "radicals_formed": "C[O] + [CH2]COP(OC)OC", "bond_dissociation_enthalpy_ev": 3.751}
{"bond": "C-C", "radicals_formed": "[CH2]OC + [CH2]OP(OC)OC", "bond_dissociation_enthalpy_ev": 3.701}
{"bond": "C-O", "radicals_formed": "[CH3] + COP(OC)OCC[O]", "bond_dissociation_enthalpy_ev": 3.656}
{"bond": "C-O", "radicals_formed": "[CH2]COC + COP([O])OC", "bond_dissociation_enthalpy_ev": 2.581}
{"bond": "C-O", "radicals_formed": "COCCOP([O])OC + [CH3]", "bond_dissociation_enthalpy_ev": 2.520}

N#Cc1ccc(C(=O)C2CC2)cc1

{"bond": "C-C", "radicals_formed": "[C]#N + O=C(c1cc[c]cc1)C1CC1", "bond_dissociation_enthalpy_ev": 5.768}
{"bond": "C-H", "radicals_formed": "N#Cc1[c]cc(C(=O)C2CC2)cc1 + [H]", "bond_dissociation_enthalpy_ev": 4.968}
{"bond": "C-H", "radicals_formed": "N#Cc1c[c]c(C(=O)C2CC2)cc1 + [H]", "bond_dissociation_enthalpy_ev": 4.847}
{"bond": "C-H", "radicals_formed": "N#Cc1ccc(C(=O)C2[CH]C2)cc1 + [H]", "bond_dissociation_enthalpy_ev": 4.742}
{"bond": "C-H", "radicals_formed": "N#Cc1ccc(C(=O)[C]2CC2)cc1 + [H]", "bond_dissociation_enthalpy_ev": 4.527}
{"bond": "C-C", "radicals_formed": "N#Cc1cc[c]cc1 + O=[C]C1CC1", "bond_dissociation_enthalpy_ev": 4.235}
{"bond": "C-C", "radicals_formed": "N#Cc1ccc([C]=O)cc1 + [CH]1CC1", "bond_dissociation_enthalpy_ev": 4.183}